**Computed conformers (gas phase, atoms numbered as in the SMILES, hydrogens last, ±0.4 kJ/mol)**

C=CC/N=C/C=C\c1ccc(OC)cc1:

conformer: shape | energy above the lowest (kJ/mol)
1: C1-C2-C3-N4 4°; C2-C3-N4-C5 -119°; N4-C5-C6-C7 -174°; C6-C7-C8-C9 40°; C10-C11-O12-C13 -1° | 0.00
2: C1-C2-C3-N4 4°; C2-C3-N4-C5 -121°; N4-C5-C6-C7 -175°; C6-C7-C8-C9 -142°; C10-C11-O12-C13 0° | 0.38
3: C1-C2-C3-N4 126°; C2-C3-N4-C5 -114°; N4-C5-C6-C7 -171°; C6-C7-C8-C9 -144°; C10-C11-O12-C13 0° | 0.43
4: C1-C2-C3-N4 -127°; C2-C3-N4-C5 119°; N4-C5-C6-C7 -175°; C6-C7-C8-C9 -143°; C10-C11-O12-C13 -1° | 0.69
5: C1-C2-C3-N4 -123°; C2-C3-N4-C5 -119°; N4-C5-C6-C7 -175°; C6-C7-C8-C9 -144°; C10-C11-O12-C13 0° | 3.28

C=CC/N=C/C=C/c1ccccc1:

1: C1-C2-C3-N4 -4°; C2-C3-N4-C5 119°; N4-C5-C6-C7 179°; C6-C7-C8-C9 0° | 0.00
2: C1-C2-C3-N4 127°; C2-C3-N4-C5 -122°; N4-C5-C6-C7 -179°; C6-C7-C8-C9 3° | 0.08
3: C1-C2-C3-N4 3°; C2-C3-N4-C5 -123°; N4-C5-C6-C7 179°; C6-C7-C8-C9 -6° | 0.13
4: C1-C2-C3-N4 -122°; C2-C3-N4-C5 -117°; N4-C5-C6-C7 -180°; C6-C7-C8-C9 -1° | 2.51

C=CC/N=C\C=C/c1ccccc1:

1: C1-C2-C3-N4 7°; C2-C3-N4-C5 -90°; N4-C5-C6-C7 -165°; C6-C7-C8-C9 -146° | 0.00
2: C1-C2-C3-N4 130°; C2-C3-N4-C5 -94°; N4-C5-C6-C7 -163°; C6-C7-C8-C9 35° | 1.40
3: C1-C2-C3-N4 0°; C2-C3-N4-C5 177°; N4-C5-C6-C7 -169°; C6-C7-C8-C9 38° | 2.37

C=CC/N=C\C=C\c1ccccc1:

1: C1-C2-C3-N4 7°; C2-C3-N4-C5 -84°; N4-C5-C6-C7 -179°; C6-C7-C8-C9 -174° | 0.00
2: C1-C2-C3-N4 129°; C2-C3-N4-C5 -86°; N4-C5-C6-C7 -178°; C6-C7-C8-C9 4° | 1.44
3: C1-C2-C3-N4 -1°; C2-C3-N4-C5 176°; N4-C5-C6-C7 -179°; C6-C7-C8-C9 3° | 1.85
4: C1-C2-C3-N4 -119°; C2-C3-N4-C5 -82°; N4-C5-C6-C7 179°; C6-C7-C8-C9 1° | 3.28